## Calculated enthalpies of homolysis (gas phase, 298.15 K, ±0.02 eV)

### CSCC(=O)NCN(C)C

| bond | radicals formed | enthalpy of homolysis (eV) |
| --- | --- | --- |
| N-H | CSCC(=O)[N]CN(C)C + hydrogen atom, [H] | 4.700 |
| C-N | CSC[C]=O + CN(C)C[NH] | 4.293 |
| C-H | [CH2]SCC(=O)NCN(C)C + hydrogen atom, [H] | 4.111 |
| C-H | [CH2]N(C)CNC(=O)CSC + hydrogen atom, [H] | 4.003 |
| C-H | CSCC(=O)N[CH]N(C)C + hydrogen atom, [H] | 4.002 |
| C-N | CSCC([NH])=O + [CH2]N(C)C | 3.989 |
| C-H | CS[CH]C(=O)NCN(C)C + hydrogen atom, [H] | 3.876 |
| C-C | [CH2]SC + CN(C)CN[C]=O | 3.511 |
| C-N | C[N]CNC(=O)CSC + methyl radical, [CH3] | 3.467 |
| C-N | [CH2]NC(=O)CSC + C[N]C | 3.280 |
| C-S | methyl radical, [CH3] + CN(C)CNC(=O)C[S] | 3.230 |
| C-S | C[S] + [CH2]C(=O)NCN(C)C | 3.084 |

### CSCC(=O)NCNC(C)=O

| bond | radicals formed | enthalpy of homolysis (eV) |
| --- | --- | --- |
| N-H | CSCC(=O)[N]CNC(C)=O + hydrogen atom, [H] | 4.840 |
| N-H | CSCC(=O)NC[N]C(C)=O + hydrogen atom, [H] | 4.743 |
| C-N | CSC[C]=O + CC(=O)NC[NH] | 4.393 |
| C-N | CSCC(=O)NC[NH] + acetyl radical, C[C]=O | 4.349 |
| C-H | [CH2]C(=O)NCNC(=O)CSC + hydrogen atom, [H] | 4.262 |
| C-N | CSCC([NH])=O + [CH2]NC(C)=O | 4.152 |
| C-H | [CH2]SCC(=O)NCNC(C)=O + hydrogen atom, [H] | 4.132 |
| C-N | [CH2]NC(=O)CSC + CC([NH])=O | 4.058 |
| C-H | CSCC(=O)N[CH]NC(C)=O + hydrogen atom, [H] | 4.053 |
| C-C | CSCC(=O)NCN[C]=O + methyl radical, [CH3] | 3.878 |
| C-H | CS[CH]C(=O)NCNC(C)=O + hydrogen atom, [H] | 3.862 |
| C-C | [CH2]SC + CC(=O)NCN[C]=O | 3.590 |
| C-S | methyl radical, [CH3] + CC(=O)NCNC(=O)C[S] | 3.275 |
| C-S | C[S] + [CH2]C(=O)NCNC(C)=O | 3.076 |

### CSCC(=O)NCO

| bond | radicals formed | enthalpy of homolysis (eV) |
| --- | --- | --- |
| N-H | CSCC(=O)[N]CO + hydrogen atom, [H] | 4.746 |
| O-H | CSCC(=O)NC[O] + hydrogen atom, [H] | 4.664 |
| C-N | CSCC([NH])=O + [CH2]O | 4.324 |
| C-N | CSC[C]=O + [NH]CO | 4.322 |
| C-H | [CH2]SCC(=O)NCO + hydrogen atom, [H] | 4.132 |
| C-H | CSCC(=O)N[CH]O + hydrogen atom, [H] | 4.025 |
| C-O | [CH2]NC(=O)CSC + hydroxyl radical, [OH] | 4.023 |
| C-H | CS[CH]C(=O)NCO + hydrogen atom, [H] | 3.850 |
| C-C | [CH2]SC + O=[C]NCO | 3.598 |
| C-S | methyl radical, [CH3] + O=C(C[S])NCO | 3.255 |
| C-S | C[S] + [CH2]C(=O)NCO | 3.074 |

### CSCC(=O)NC[N+](=O)[O-]

| bond | radicals formed | enthalpy of homolysis (eV) |
| --- | --- | --- |
| N-H | CSCC(=O)[N]C[N+](=O)[O-] + hydrogen atom, [H] | 4.867 |
| C-N | CSCC([NH])=O + [CH2][N+](=O)[O-] | 4.311 |
| C-N | CSC[C]=O + [NH]C[N+](=O)[O-] | 4.284 |
| C-H | [CH2]SCC(=O)NC[N+](=O)[O-] + hydrogen atom, [H] | 4.159 |
| C-H | CSCC(=O)N[CH][N+](=O)[O-] + hydrogen atom, [H] | 3.885 |
| C-H | CS[CH]C(=O)NC[N+](=O)[O-] + hydrogen atom, [H] | 3.877 |
| C-C | [CH2]SC + O=[C]NC[N+](=O)[O-] | 3.696 |
| C-S | methyl radical, [CH3] + O=C(C[S])NC[N+](=O)[O-] | 3.305 |
| C-S | C[S] + [CH2]C(=O)NC[N+](=O)[O-] | 3.116 |
| C-N | [CH2]NC(=O)CSC + O=[N+][O-] | 2.435 |

### CSCC(=O)NCc1ccc(C#N)cc1

| bond | radicals formed | enthalpy of homolysis (eV) |
| --- | --- | --- |
| C-C | CSCC(=O)NCc1cc[c]cc1 + [C]#N | 5.803 |
| C-H | CSCC(=O)NCc1c[c]c(C#N)cc1 + hydrogen atom, [H] | 4.961 |
| C-H | CSCC(=O)NCc1[c]cc(C#N)cc1 + hydrogen atom, [H] | 4.906 |
| N-H | CSCC(=O)[N]Cc1ccc(C#N)cc1 + hydrogen atom, [H] | 4.708 |
| C-N | CSC[C]=O + N#Cc1ccc(C[NH])cc1 | 4.303 |
| C-C | [CH2]NC(=O)CSC + N#Cc1cc[c]cc1 | 4.217 |
| C-H | [CH2]SCC(=O)NCc1ccc(C#N)cc1 + hydrogen atom, [H] | 4.133 |
| C-H | CS[CH]C(=O)NCc1ccc(C#N)cc1 + hydrogen atom, [H] | 3.884 |
| C-N | CSCC([NH])=O + [CH2]c1ccc(C#N)cc1 | 3.688 |
| C-C | [CH2]SC + N#Cc1ccc(CN[C]=O)cc1 | 3.600 |
| C-H | CSCC(=O)N[CH]c1ccc(C#N)cc1 + hydrogen atom, [H] | 3.530 |
| C-S | methyl radical, [CH3] + N#Cc1ccc(CNC(=O)C[S])cc1 | 3.263 |
| C-S | C[S] + [CH2]C(=O)NCc1ccc(C#N)cc1 | 3.108 |

### CSCNC(=O)CBr

| bond | radicals formed | enthalpy of homolysis (eV) |
| --- | --- | --- |
| N-H | CSC[N]C(=O)CBr + hydrogen atom, [H] | 4.710 |
| C-N | CSC[NH] + O=[C]CBr | 4.233 |
| C-H | [CH2]SCNC(=O)CBr + hydrogen atom, [H] | 4.101 |
| C-H | CSCNC(=O)[CH]Br + hydrogen atom, [H] | 4.083 |
| C-H | CS[CH]NC(=O)CBr + hydrogen atom, [H] | 3.966 |
| C-N | [CH2]SC + [NH]C(=O)CBr | 3.962 |
| C-C | CSCN[C]=O + [CH2]Br | 3.754 |
| C-S | methyl radical, [CH3] + O=C(CBr)NC[S] | 3.268 |
| C-S | C[S] + [CH2]NC(=O)CBr | 2.919 |
| C-Br | [CH2]C(=O)NCSC + bromine atom, [Br] | 2.864 |

### CSCNC(=O)CC#N

| bond | radicals formed | enthalpy of homolysis (eV) |
| --- | --- | --- |
| C-C | [CH2]C(=O)NCSC + [C]#N | 5.025 |
| N-H | CSC[N]C(=O)CC#N + hydrogen atom, [H] | 4.725 |
| C-N | CSC[NH] + N#CC[C]=O | 4.360 |
| C-H | [CH2]SCNC(=O)CC#N + hydrogen atom, [H] | 4.100 |
| C-N | [CH2]SC + N#CCC([NH])=O | 3.998 |
| C-H | CS[CH]NC(=O)CC#N + hydrogen atom, [H] | 3.970 |
| C-H | CSCNC(=O)[CH]C#N + hydrogen atom, [H] | 3.968 |
| C-C | CSCN[C]=O + [CH2]C#N | 3.469 |
| C-S | methyl radical, [CH3] + N#CCC(=O)NC[S] | 3.261 |
| C-S | C[S] + [CH2]NC(=O)CC#N | 2.916 |

### CSCNC(=O)CC(C)(C)C

| bond | radicals formed | enthalpy of homolysis (eV) |
| --- | --- | --- |
| N-H | CSC[N]C(=O)CC(C)(C)C + hydrogen atom, [H] | 4.655 |
| C-H | [CH2]C(C)(C)CC(=O)NCSC + hydrogen atom, [H] | 4.431 |
| C-N | CSC[NH] + CC(C)(C)C[C]=O | 4.179 |
| C-H | CSCNC(=O)[CH]C(C)(C)C + hydrogen atom, [H] | 4.118 |
| C-H | [CH2]SCNC(=O)CC(C)(C)C + hydrogen atom, [H] | 4.072 |
| C-H | CS[CH]NC(=O)CC(C)(C)C + hydrogen atom, [H] | 3.970 |
| C-N | [CH2]SC + CC(C)(C)CC([NH])=O | 3.879 |
| C-C | CSCN[C]=O + [CH2]C(C)(C)C | 3.832 |
| C-C | CSCNC(=O)C[C](C)C + methyl radical, [CH3] | 3.771 |
| C-C | [CH2]C(=O)NCSC + tert-butyl radical, C[C](C)C | 3.614 |
| C-S | methyl radical, [CH3] + CC(C)(C)CC(=O)NC[S] | 3.249 |
| C-S | C[S] + [CH2]NC(=O)CC(C)(C)C | 2.931 |